**Isomers (computed, isolated molecules, 298.15 K)**

**C12H24N4O2 (±0.8 kcal/mol)**

isomer: enthalpy above the lowest of these (kcal/mol)
CNC[C@]1(CN)C[C@H](NO)[C@]2(N)[C@@H](C)[C@]12C(C)=O: 20.1
N[C@H]1C[C@H](/N=N/[C@@]2(CO)CCCNC2)CCCO1: 0.0

**C12H13F (±0.2 kcal/mol)**

C/C(=C/c1ccc(F)cc1)C1CC1: 0.0
C/C(=C\c1ccc(F)cc1)C1CC1: 0.2

**C5H12O2S (±0.18 kcal/mol)**

CC[C@H](CO)[S@](C)=O: 0.0
CC[C@H](CO)[S@@](C)=O: 0.7